Calculated conformers of O/N=C/[C@]1(F)CCC[C@@H](OC(F)(F)F)C1 (gas phase, atoms numbered as in the SMILES, hydrogens last, ±0.004 eV):

conformer	shape	energy above the lowest (eV)
1	H16-O1-N2-C3 -178°; N2-C3-C4-F5 -126°; C8-C9-O10-C11 -135°; C9-O10-C11-F12 -58°; C3 on C4 axial; F5 on C4 equatorial; O10 on C9 equatorial	0.000
2	H16-O1-N2-C3 179°; N2-C3-C4-F5 121°; C8-C9-O10-C11 -130°; C9-O10-C11-F12 -178°; C3 on C4 axial; F5 on C4 equatorial; O10 on C9 equatorial	0.033
3	H16-O1-N2-C3 -179°; N2-C3-C4-F5 -123°; C8-C9-O10-C11 -73°; C9-O10-C11-F12 75°; C3 on C4 axial; F5 on C4 equatorial; O10 on C9 equatorial	0.038
4	H16-O1-N2-C3 179°; N2-C3-C4-F5 121°; C8-C9-O10-C11 -68°; C9-O10-C11-F12 -163°; C3 on C4 axial; F5 on C4 equatorial; O10 on C9 equatorial	0.069
5	H16-O1-N2-C3 -179°; N2-C3-C4-F5 -139°; C8-C9-O10-C11 -109°; C9-O10-C11-F12 -62°; C3 on C4 equatorial; F5 on C4 axial; O10 on C9 axial	0.072